# Computed conformers of NS(=O)(=O)[C@@H]1CN[C@@]2(O)N[C@H](B(O)O)[C@@H](F)C[C@H]12 (gas phase, atoms numbered as in the SMILES, hydrogens last, machine-learned potential, ±0.1 kcal/mol)

conformer: shape | relative energy (kcal/mol)
1: H19-N1-S2-O3 2°; N1-S2-C5-C6 -175°; N7-C8-O9-H25 -81°; N10-C11-B12-O13 39°; C11-B12-O13-H28 -17°; N7 on C8 equatorial; O9 on C8 axial; B12 on C11 axial; F16 on C15 axial; C5 on C18 equatorial; hydrogen bond O9-H···O3 1.86 Å | 0.00
2: H19-N1-S2-O3 -38°; N1-S2-C5-C6 46°; N7-C8-O9-H25 70°; N10-C11-B12-O13 -148°; C11-B12-O13-H28 -176°; N7 on C8 equatorial; O9 on C8 axial; B12 on C11 axial; F16 on C15 axial; C5 on C18 equatorial | 4.45
3: H19-N1-S2-O3 -47°; N1-S2-C5-C6 -172°; N7-C8-O9-H25 69°; N10-C11-B12-O13 36°; C11-B12-O13-H28 -4°; N7 on C8 equatorial; O9 on C8 axial; B12 on C11 axial; F16 on C15 axial; C5 on C18 equatorial | 6.33
4: H19-N1-S2-O3 178°; N1-S2-C5-C6 -63°; N7-C8-O9-H25 47°; N10-C11-B12-O13 -142°; C11-B12-O13-H28 -179°; N7 on C8 equatorial; O9 on C8 axial; B12 on C11 axial; F16 on C15 axial; C5 on C18 equatorial | 11.74
5: H19-N1-S2-O3 -3°; N1-S2-C5-C6 -175°; N7-C8-O9-H25 -78°; N10-C11-B12-O13 53°; C11-B12-O13-H28 -11°; N7 on C8 equatorial; O9 on C8 axial; B12 on C11 axial; F16 on C15 axial; C5 on C18 equatorial; hydrogen bond O9-H···O3 1.89 Å | 12.29